# Reaction enthalpies from bond strengths, computed (gas phase, 298.15 K, bond dissociation enthalpies in kJ/mol, ±2 kJ/mol)

CCCNC(=O)NCCC + chloromethane, CCl → ethane, CC + CCCNC(=O)NCCCl
Broken: C-C in CCCNC(=O)NCCC 379, C-Cl in chloromethane, CCl 350
Formed: C-C in ethane, CC 377, C-Cl in CCCNC(=O)NCCCl 363
ΔH = 729 - 740 = -11 kJ/mol

CCC1CCSC1 + ammonia, N → ethylamine, CCN + C1CCSC1
Broken: C-C in CCC1CCSC1 365, N-H in ammonia, N 449
Formed: C-N in ethylamine, CCN 356, C-H in C1CCSC1 412
ΔH = 814 - 768 = 46 kJ/mol

O=C(O)CC(=O)C=CCc1ccccc1 + hydrogen chloride, Cl → O=C(C=CCc1ccccc1)CCl + formic acid, O=CO
Broken: C-C in O=C(O)CC(=O)C=CCc1ccccc1 359, Cl-H in hydrogen chloride, Cl 431
Formed: C-Cl in O=C(C=CCc1ccccc1)CCl 316, C-H in formic acid, O=CO 412
ΔH = 790 - 728 = 62 kJ/mol